Bond lengths and angles (computed, gas phase, atoms numbered as in the SMILES, hydrogens last):

**COB(O)[C@](O)(Cc1c[nH]nn1)C(=O)OC1([Si](C)(C)C)CCCC1**

bond	length (Å)
C1-O2	1.426
O2-B3	1.352
B3-O4	1.352
B3-C5	1.605
C5-O6	1.416
C5-C7	1.537
C7-C8	1.494
C8:C9	1.372
C9:N10	1.351
N10:N11	1.334
N11:N12	1.302
C5-C13	1.527
C13=O14	1.206
C13-O15	1.332
O15-C16	1.475
C16-Si17	1.920
Si17-C18	1.877
Si17-C19	1.865
Si17-C20	1.864
C16-C21	1.530
C21-C22	1.542
C22-C23	1.546
C23-C24	1.536
N12:C8	1.366
C24-C16	1.529

angle	value (degrees)
C1-O2-B3	118.6
O2-B3-O4	121.7
O2-B3-C5	119.5
O4-B3-C5	118.8
B3-C5-O6	104.7
B3-C5-C7	110.8
B3-C5-C13	108.3
O6-C5-C7	111.5
O6-C5-C13	110.1
C7-C5-C13	111.2
C5-C7-C8	112.4
C7-C8-C9	130.8
C7-C8-N12	121.6
C9-C8-N12	107.6

**COB(O)[C@](SC/C(CN)=N/O)(N(C)c1nnon1)C(F)(F)F**

bond	length (Å)
C1-O2	1.418
O2-B3	1.348
B3-O4	1.364
B3-C5	1.618
C5-S6	1.848
S6-C7	1.822
C7-C8	1.494
C8-C9	1.514
C9-N10	1.451
C8=N11	1.280
N11-O12	1.407
C5-N13	1.452
N13-C14	1.461
N13-C15	1.355
C15:N16	1.383
N16:N17	1.258
N17:O18	1.366
O18:N19	1.376
C5-C20	1.542
C20-F21	1.341
C20-F22	1.329
C20-F23	1.334
N19:C15	1.309

angle	value (degrees)
C1-O2-B3	120.3
O2-B3-O4	125.3
O2-B3-C5	117.5
O4-B3-C5	116.8
B3-C5-S6	105.7
B3-C5-N13	113.6
B3-C5-C20	111.2
S6-C5-N13	112.6
S6-C5-C20	104.3
N13-C5-C20	109.1
C5-S6-C7	103.8
S6-C7-C8	114.5
C7-C8-C9	122.2
C7-C8-N11	114.7

**COB(O)[C@](SC/C(CN)=N\O)(N(C)c1nnon1)C(F)(F)F**

bond	length (Å)
C1-O2	1.417
O2-B3	1.348
B3-O4	1.362
B3-C5	1.612
C5-S6	1.846
S6-C7	1.819
C7-C8	1.497
C8-C9	1.500
C9-N10	1.462
C8=N11	1.279
N11-O12	1.402
C5-N13	1.454
N13-C14	1.465
N13-C15	1.358
C15:N16	1.387
N16:N17	1.256
N17:O18	1.373
O18:N19	1.372
C5-C20	1.539
C20-F21	1.341
C20-F22	1.333
C20-F23	1.331
N19:C15	1.306

angle	value (degrees)
C1-O2-B3	120.4
O2-B3-O4	125.7
O2-B3-C5	117.9
O4-B3-C5	116.2
B3-C5-S6	104.8
B3-C5-N13	113.0
B3-C5-C20	112.3
S6-C5-N13	111.8
S6-C5-C20	104.7
N13-C5-C20	109.9
C5-S6-C7	101.1
S6-C7-C8	106.2
C7-C8-C9	119.0
C7-C8-N11	124.9

**COB(O)[C@]1(OC)CC[C@H]1N(C)C**

bond	length (Å)
C1-O2	1.421
O2-B3	1.358
B3-O4	1.365
B3-C5	1.587
C5-O6	1.423
O6-C7	1.418
C5-C8	1.567
C8-C9	1.543
C9-C10	1.540
C10-N11	1.445
N11-C12	1.452
N11-C13	1.455
C10-C5	1.565

angle	value (degrees)
C1-O2-B3	123.2
O2-B3-O4	117.0
O2-B3-C5	124.5
O4-B3-C5	118.4
B3-C5-O6	105.7
B3-C5-C8	114.9
B3-C5-C10	117.4
O6-C5-C8	115.6
O6-C5-C10	116.2
C8-C5-C10	86.8
C5-O6-C7	118.1
C5-C8-C9	90.0
C8-C9-C10	88.6
C9-C10-N11	117.9

**COB(O)[C@]1(OC)CC[C@@H]1N(C)C**

bond	length (Å)
C1-O2	1.424
O2-B3	1.361
B3-O4	1.353
B3-C5	1.608
C5-O6	1.424
O6-C7	1.415
C5-C8	1.554
C8-C9	1.545
C9-C10	1.537
C10-N11	1.456
N11-C12	1.460
N11-C13	1.455
C10-C5	1.542

angle	value (degrees)
C1-O2-B3	118.4
O2-B3-O4	120.1
O2-B3-C5	117.5
O4-B3-C5	122.4
B3-C5-O6	113.4
B3-C5-C8	111.7
B3-C5-C10	113.7
O6-C5-C8	117.3
O6-C5-C10	111.2
C8-C5-C10	86.8
C5-O6-C7	114.4
C5-C8-C9	87.6
C8-C9-C10	87.3
C9-C10-N11	119.2